Proton affinities of CC(C)CC(=O)N(C)CCN, calculated (gas phase, 298.15 K, ±0.5 kcal/mol)

ion formed               atom  proton affinity (kcal/mol)
CC(C)CC(=O)N(C)CC[NH3+]  N     235.2
CC(C)CC(=[OH+])N(C)CCN   O     235.2